## Computed conformers (isolated molecules, atoms numbered as in the SMILES, hydrogens last, ±0.1 kcal/mol)

### C[Si](C)(C)/C=C\[C@@H](O)[C@H]1CO1

conformer,shape,ΔE (kcal/mol)
1,C1-Si2-C5-C6 60°; C5-C6-C7-O8 126°; C6-C7-O8-H24 77°; C6-C7-C9-C10 -153°; hydrogen bond O8-H···O11 2.22 Å,0.00
2,C1-Si2-C5-C6 52°; C5-C6-C7-O8 18°; C6-C7-O8-H24 77°; C6-C7-C9-C10 -155°; hydrogen bond O8-H···O11 2.20 Å,0.18
3,C1-Si2-C5-C6 73°; C5-C6-C7-O8 -20°; C6-C7-O8-H24 174°; C6-C7-C9-C10 100°,0.46
4,C1-Si2-C5-C6 64°; C5-C6-C7-O8 121°; C6-C7-O8-H24 170°; C6-C7-C9-C10 108°,0.56

### C[Si](C)(C)/C=C/[C@@H](O)CC#N

conformer,shape,ΔE (kcal/mol)
1,C1-Si2-C5-C6 126°; C5-C6-C7-O8 130°; C6-C7-O8-H24 -53°; C6-C7-C9-C10 64°,0.00
2,C1-Si2-C5-C6 -1°; C5-C6-C7-O8 -8°; C6-C7-O8-H24 -53°; C6-C7-C9-C10 60°,0.11
3,C1-Si2-C5-C6 1°; C5-C6-C7-O8 -1°; C6-C7-O8-H24 -175°; C6-C7-C9-C10 179°,0.17
4,C1-Si2-C5-C6 62°; C5-C6-C7-O8 126°; C6-C7-O8-H24 -53°; C6-C7-C9-C10 64°,1.13
5,C1-Si2-C5-C6 63°; C5-C6-C7-O8 -131°; C6-C7-O8-H24 57°; C6-C7-C9-C10 -66°,1.75

### C[Si](C)(C)/C=C\[C@@H](O)CC#N

conformer,shape,ΔE (kcal/mol)
1,C1-Si2-C5-C6 -59°; C5-C6-C7-O8 118°; C6-C7-O8-H24 -50°; C6-C7-C9-C10 65°,0.00
2,C1-Si2-C5-C6 61°; C5-C6-C7-O8 123°; C6-C7-O8-H24 -45°; C6-C7-C9-C10 -54°,0.87
3,C1-Si2-C5-C6 178°; C5-C6-C7-O8 126°; C6-C7-O8-H24 -60°; C6-C7-C9-C10 175°,1.00
4,C1-Si2-C5-C6 46°; C5-C6-C7-O8 30°; C6-C7-O8-H24 54°; C6-C7-C9-C10 -64°,1.17